Geometry and vibrations, calculated (isolated molecules, Å, at the energy minimum)

C=Cc1cc(C(C)=O)ccc1C(F)(F)F, C11H9F3O

24
C11H9F3O
C 3.039 -0.334 1.564
C 2.213 0.667 1.252
C 0.956 0.490 0.502
C 0.261 -0.716 0.576
C -0.920 -0.928 -0.129
C -1.602 -2.256 0.012
C -2.876 -2.493 -0.757
O -1.131 -3.113 0.730
C -1.437 0.091 -0.924
C -0.773 1.309 -1.002
C 0.407 1.509 -0.297
C 1.096 2.843 -0.410
F 1.132 3.485 0.768
F 2.362 2.718 -0.824
F 0.481 3.656 -1.273
H 3.941 -0.145 2.127
H 2.849 -1.353 1.257
H 2.473 1.672 1.553
H 0.622 -1.513 1.211
H -3.633 -1.759 -0.480
H -2.697 -2.394 -1.828
H -3.236 -3.492 -0.537
H -2.355 -0.047 -1.477
H -1.172 2.104 -1.612

Vibrational wavenumbers, cm⁻¹: 42, 56, 68, 96, 139, 154, 178, 188, 218, 259, 275, 348, 365, 413, 440, 487, 504, 505, 567, 580, 601, 619, 638, 690, 710, 769, 790, 850, 884, 947, 950, 984, 986, 1017, 1048, 1059, 1069, 1113, 1152, 1177, 1203, 1220, 1271, 1312, 1332, 1347, 1348, 1394, 1449, 1461, 1478, 1488, 1530, 1617, 1656, 1681, 1751, 3047, 3118, 3156, 3168, 3200, 3207, 3210, 3227, 3250
Zero-point energy: 110.2 kcal/mol
Entropy at 298.15 K (vibrations below 60 cm^-1 counted as 60): 489.7 J/(mol K)
Rotational constants (GHz): 1.075, 0.371, 0.291

CONc1ccncn1, C5H7N3O

16
C5H7N3O
C 0.942 -0.493 2.619
O 0.063 0.383 1.923
N 0.710 0.835 0.762
C 0.049 0.489 -0.406
C -0.787 -0.624 -0.497
C -1.310 -0.883 -1.748
N -1.045 -0.134 -2.827
C -0.240 0.901 -2.608
N 0.320 1.264 -1.455
H 1.843 0.031 2.933
H 1.214 -1.342 1.992
H 0.385 -0.832 3.488
H 0.865 1.833 0.826
H -1.019 -1.230 0.362
H -1.973 -1.725 -1.901
H -0.017 1.528 -3.461

Vibrational wavenumbers, cm⁻¹: 62, 93, 171, 212, 263, 380, 393, 490, 536, 601, 684, 722, 793, 846, 902, 981, 982, 1005, 1021, 1086, 1137, 1185, 1195, 1224, 1235, 1325, 1359, 1426, 1440, 1470, 1490, 1517, 1518, 1619, 1638, 3036, 3113, 3151, 3180, 3190, 3239, 3544
Zero-point energy: 79.3 kcal/mol
Entropy at 298.15 K (vibrations below 60 cm^-1 counted as 60): 371.8 J/(mol K)
Rotational constants (GHz): 4.691, 1.040, 0.881

N#Cc1c(C(=O)O)n[nH]c1C(=O)O/C=C/n1nccc1C(F)(F)F, C12H6F3N5O4

30
C12H6F3N5O4
N -1.044 -2.683 -0.809
C -1.489 -1.872 -1.504
C -2.004 -0.832 -2.324
C -2.901 -0.917 -3.415
C -3.509 -2.154 -3.947
O -3.275 -3.242 -3.491
O -4.336 -1.924 -4.974
N -3.154 0.284 -3.932
N -2.438 1.125 -3.195
C -1.730 0.522 -2.218
C -0.898 1.338 -1.324
O -0.820 2.536 -1.413
O -0.268 0.566 -0.432
C 0.550 1.194 0.489
C 1.168 0.404 1.360
N 2.021 0.917 2.346
N 2.233 2.243 2.448
C 3.074 2.382 3.464
C 3.419 1.141 4.034
C 2.721 0.226 3.287
C 2.677 -1.257 3.413
F 1.436 -1.703 3.643
F 3.107 -1.867 2.302
F 3.447 -1.655 4.421
H -4.675 -2.788 -5.243
H -2.453 2.115 -3.381
H 0.626 2.266 0.435
H 1.042 -0.667 1.350
H 3.401 3.366 3.749
H 4.072 0.936 4.861

Vibrational wavenumbers, cm⁻¹: 9, 24, 26, 38, 44, 64, 77, 87, 100, 122, 135, 139, 178, 184, 207, 242, 268, 271, 337, 343, 361, 402, 417, 423, 455, 477, 478, 531, 556, 580, 615, 636, 637, 654, 661, 671, 712, 720, 739, 750, 781, 808, 812, 813, 832, 898, 904, 932, 945, 1019, 1026, 1071, 1100, 1159, 1181, 1182, 1189, 1222, 1228, 1271, 1282, 1304, 1338, 1347, 1353, 1367, 1374, 1428, 1452, 1506, 1516, 1538, 1599, 1604, 1746, 1792, 1812, 2296, 3239, 3263, 3266, 3289, 3634, 3771
Zero-point energy: 118.5 kcal/mol
Entropy at 298.15 K (vibrations below 60 cm^-1 counted as 60): 640.5 J/(mol K)
Rotational constants (GHz): 0.520, 0.095, 0.082